**Isomers (calculated, gas phase, 298.15 K, from a machine-learned potential, ±0.17 kcal/mol)**

C5H7NO:

isomer: enthalpy above the lowest of these (kcal/mol)
C#CC[C@@H]1C[N@@]1O: 0.0
C#CC[C@@H]1C[N@]1O: 1.5

C4H7ClO2S:

C/C(=C\Cl)S(C)(=O)=O: 0.0
C/C(=C/Cl)S(C)(=O)=O: 4.6

C6H7N:

C#C/C=C\C=C\N: 0.0
C#C/C=C/C=C/N: 0.6
C#C/C=C\C=C/N: 0.9
C#C/C=C/C=C\N: 1.1

C18H26N2O3S:

CNc1cc([C@@H](O)N2CCC[C@@H]3CCSC[C@H]32)ccc1C(=O)OC: 0.0
CNc1cc([C@@H](O)N2CCC[C@H]3CCSC[C@H]32)ccc1C(=O)OC: 3.1
CNc1cc([C@@H](O)N2CCC[C@@H]3CCSC[C@@H]32)ccc1C(=O)OC: 3.2
CNc1cc([C@@H](O)N2CCC[C@H]3CCSC[C@@H]32)ccc1C(=O)OC: 5.5